One bond to hydrogen stretched or pressed: computed positions (Å) and forces (eV/Å, ±0.009); atoms in the order of the SMILES, hydrogens last

molecule             bond    relaxed length (Å)  length (Å)  force on H, away from its neighbour (eV/Å)  energy above the relaxed shape (eV)
CP(C)C[SiH2]c1cccs1  C3–H15  1.09                1.42        -4.32                                       0.97

## CP(C)C[SiH2]c1cccs1

atom x y z Fx Fy Fz
C1 -1.14 -3.20 0.85 -0.05 -0.07 -0.06
P2 -0.61 -1.88 -0.31 0.08 0.13 0.38
C3 0.93 -1.37 0.55 -0.82 0.85 3.31
C4 -1.77 -0.55 0.22 -0.05 -0.02 -0.10
Si5 -1.63 1.05 -0.74 0.00 0.02 0.01
C6 0.05 1.82 -0.53 0.00 0.00 0.03
C7 1.03 1.92 -1.49 0.03 0.01 0.00
C8 2.25 2.46 -0.99 -0.01 -0.02 -0.05
C9 2.18 2.75 0.34 0.01 0.02 0.03
S10 0.64 2.39 0.98 -0.01 0.00 -0.02
H11 -1.16 -2.85 1.88 0.02 0.04 -0.01
H12 -0.46 -4.05 0.78 0.00 0.01 0.00
H13 -2.14 -3.55 0.58 0.02 0.00 0.00
H14 1.63 -2.21 0.52 -0.01 0.03 0.29
H15 0.69 -1.02 1.90 0.80 -1.08 -4.11
H16 1.39 -0.53 0.03 -0.04 0.12 0.28
H17 -2.78 -0.93 0.05 -0.01 0.00 0.00
H18 -1.67 -0.36 1.29 0.05 -0.03 0.02
H19 -1.80 0.81 -2.18 -0.01 0.00 -0.01
H20 -2.67 1.98 -0.26 0.01 -0.01 0.00
H21 0.88 1.62 -2.51 0.00 -0.01 0.00
H22 3.14 2.61 -1.59 -0.01 0.00 0.01
H23 2.95 3.17 0.97 -0.01 0.00 -0.01